Computed bonds broken and formed (isolated molecules, 298.15 K, bond dissociation enthalpies in kJ/mol, machine-learned potential, ±1.9 kJ/mol)

Clc1nnon1 + hydrogen chloride (Cl) → chlorine (ClCl) + c1nnon1
Broken: Cl-C in Clc1nnon1 422, Cl-H in hydrogen chloride (Cl) 431
Formed: Cl-Cl in chlorine (ClCl) 242, C-H in c1nnon1 515
ΔH = 853 - 757 = 96 kJ/mol

Clc1noc(Cl)n1 + chloromethane (CCl) → Cc1nc(Cl)no1 + chlorine (ClCl)
Broken: C-Cl in Clc1noc(Cl)n1 415, C-Cl in chloromethane (CCl) 350
Formed: C-C in Cc1nc(Cl)no1 484, Cl-Cl in chlorine (ClCl) 242
ΔH = 765 - 726 = 39 kJ/mol